Effects of one substituent, computed (gas phase, 298.15 K, ±0.03 eV)

Bond dissociation enthalpy

substituent: molecule, product, bond dissociation enthalpy (eV)
amino: CC(C)c1cccc(N)c1, CC(C)c1cc[c]c(N)c1 + [H], 4.917
vinyl: C=Cc1cccc(C(C)C)c1, C=Cc1[c]ccc(C(C)C)c1 + [H], 4.873
hydroxymethyl: CC(C)c1cccc(CO)c1, CC(C)c1cc[c]c(CO)c1 + [H], 4.898
H: isopropylbenzene (CC(C)c1ccccc1), CC(C)c1cc[c]cc1 + [H], 4.895
carbamoyl: CC(C)c1cccc(C(N)=O)c1, CC(C)c1cc[c]c(C(N)=O)c1 + [H], 4.815

Hydration of the carbonyl group with O

substituent: molecule, product, reaction enthalpy (eV)
nitro: O=C(C[N+](=O)[O-])c1cccc(C(F)(F)F)c1, O=[N+]([O-])CC(O)(O)c1cccc(C(F)(F)F)c1, -0.401
methoxycarbonyl: COC(=O)CC(=O)c1cccc(C(F)(F)F)c1, COC(=O)CC(O)(O)c1cccc(C(F)(F)F)c1, -0.366
hydroxy: O=C(CO)c1cccc(C(F)(F)F)c1, OCC(O)(O)c1cccc(C(F)(F)F)c1, -0.255
hydroxymethyl: O=C(CCO)c1cccc(C(F)(F)F)c1, OCCC(O)(O)c1cccc(C(F)(F)F)c1, -0.202
cyano: N#CCC(=O)c1cccc(C(F)(F)F)c1, N#CCC(O)(O)c1cccc(C(F)(F)F)c1, -0.305

Proton affinity

substituent: molecule, product, proton affinity (eV)
trimethylsilyl: C[Si](C)(C)C(N)C(=O)NCOC(F)(F)F, C[Si](C)(C)C([NH3+])C(=O)NCOC(F)(F)F, 9.557
cyanomethyl: N#CCC(N)C(=O)NCOC(F)(F)F, N#CCC([NH3+])C(=O)NCOC(F)(F)F, 8.923
carbamoyl: NC(=O)C(N)C(=O)NCOC(F)(F)F, NC(=O)C([NH3+])C(=O)NCOC(F)(F)F, 9.162
vinyl: C=CC(N)C(=O)NCOC(F)(F)F, C=CC([NH3+])C(=O)NCOC(F)(F)F, 9.381
H: NCC(=O)NCOC(F)(F)F, [NH3+]CC(=O)NCOC(F)(F)F, 9.229